# Reaction enthalpies from bond strengths (calculated, gas phase, 298.15 K, bond dissociation enthalpies in kJ/mol, ±2 kJ/mol)

NCn1cc(C(F)(F)C=O)nn1 + water (O) → formic acid (O=CO) + NCn1cc(C(F)F)nn1
Broken: C-C in NCn1cc(C(F)(F)C=O)nn1 323.2, O-H in water (O) 496.4
Formed: C-O in formic acid (O=CO) 456.8, C-H in NCn1cc(C(F)F)nn1 411.1
ΔH = 819.6 - 867.9 = -48.3 kJ/mol